Computed conformers (isolated molecules, atoms numbered as in the SMILES, hydrogens last, ±0.1 kcal/mol)

C=C[C@H](N)OC/C=C/C

| conformer | shape | relative energy (kcal/mol) |
| --- | --- | --- |
| 1 | C1-C2-C3-N4 -126°; C2-C3-N4-H14 -61°; C2-C3-O5-C6 -72°; C3-O5-C6-C7 -69°; O5-C6-C7-C8 122° | 0.00 |
| 2 | C1-C2-C3-N4 111°; C2-C3-N4-H14 -60°; C2-C3-O5-C6 -80°; C3-O5-C6-C7 180°; O5-C6-C7-C8 -123° | 0.18 |
| 3 | C1-C2-C3-N4 -127°; C2-C3-N4-H14 -59°; C2-C3-O5-C6 -75°; C3-O5-C6-C7 177°; O5-C6-C7-C8 121° | 0.68 |
| 4 | C1-C2-C3-N4 -128°; C2-C3-N4-H14 -59°; C2-C3-O5-C6 -74°; C3-O5-C6-C7 -179°; O5-C6-C7-C8 -1° | 0.71 |
| 5 | C1-C2-C3-N4 123°; C2-C3-N4-H14 -62°; C2-C3-O5-C6 -113°; C3-O5-C6-C7 68°; O5-C6-C7-C8 -120° | 1.15 |

C=C[C@H](N)OC/C=C\C

| conformer | shape | relative energy (kcal/mol) |
| --- | --- | --- |
| 1 | C1-C2-C3-N4 113°; C2-C3-N4-H14 -62°; C2-C3-O5-C6 -81°; C3-O5-C6-C7 -73°; O5-C6-C7-C8 116° | 0.00 |
| 2 | C1-C2-C3-N4 128°; C2-C3-N4-H14 -66°; C2-C3-O5-C6 -166°; C3-O5-C6-C7 69°; O5-C6-C7-C8 -120° | 0.51 |
| 3 | C1-C2-C3-N4 -128°; C2-C3-N4-H14 -58°; C2-C3-O5-C6 -74°; C3-O5-C6-C7 -175°; O5-C6-C7-C8 -131° | 0.85 |
| 4 | C1-C2-C3-N4 -128°; C2-C3-N4-H14 -58°; C2-C3-O5-C6 -71°; C3-O5-C6-C7 -169°; O5-C6-C7-C8 -124° | 0.87 |
| 5 | C1-C2-C3-N4 -10°; C2-C3-N4-H14 -65°; C2-C3-O5-C6 55°; C3-O5-C6-C7 78°; O5-C6-C7-C8 -132° | 1.54 |

C=C[C@H](N)OC/C=C/COC

| conformer | shape | relative energy (kcal/mol) |
| --- | --- | --- |
| 1 | C1-C2-C3-N4 -127°; C2-C3-N4-H16 -59°; C2-C3-O5-C6 -72°; C3-O5-C6-C7 -71°; O5-C6-C7-C8 123° | 0.00 |
| 2 | C1-C2-C3-N4 112°; C2-C3-N4-H16 -59°; C2-C3-O5-C6 -81°; C3-O5-C6-C7 168°; O5-C6-C7-C8 -5° | 0.11 |
| 3 | C1-C2-C3-N4 -128°; C2-C3-N4-H16 -60°; C2-C3-O5-C6 -73°; C3-O5-C6-C7 -71°; O5-C6-C7-C8 123° | 0.19 |
| 4 | C1-C2-C3-N4 113°; C2-C3-N4-H16 -60°; C2-C3-O5-C6 -81°; C3-O5-C6-C7 171°; O5-C6-C7-C8 -4° | 0.35 |
| 5 | C1-C2-C3-N4 -127°; C2-C3-N4-H16 -176°; C2-C3-O5-C6 -74°; C3-O5-C6-C7 179°; O5-C6-C7-C8 121° | 0.51 |

C=C[C@H](N)OC/C=C/Cl

| conformer | shape | relative energy (kcal/mol) |
| --- | --- | --- |
| 1 | C1-C2-C3-N4 -126°; C2-C3-N4-H14 -179°; C2-C3-O5-C6 -69°; C3-O5-C6-C7 -68°; O5-C6-C7-C8 123° | 0.00 |
| 2 | C1-C2-C3-N4 -127°; C2-C3-N4-H14 -176°; C2-C3-O5-C6 -73°; C3-O5-C6-C7 180°; O5-C6-C7-C8 -2° | 0.17 |
| 3 | C1-C2-C3-N4 110°; C2-C3-N4-H14 -179°; C2-C3-O5-C6 -80°; C3-O5-C6-C7 178°; O5-C6-C7-C8 -124° | 0.30 |
| 4 | C1-C2-C3-N4 -128°; C2-C3-N4-H14 -177°; C2-C3-O5-C6 -72°; C3-O5-C6-C7 -173°; O5-C6-C7-C8 -122° | 0.55 |
| 5 | C1-C2-C3-N4 113°; C2-C3-N4-H14 179°; C2-C3-O5-C6 -81°; C3-O5-C6-C7 -89°; O5-C6-C7-C8 -7° | 0.62 |